## Calculated bond dissociation enthalpies (isolated molecules, 298.15 K, from a machine-learned potential, ±0.4 kcal/mol)

### [SiH3]CC=CCCl

| bond | radicals formed | bond dissociation enthalpy (kcal/mol) |
| --- | --- | --- |
| C-H | [SiH3]CC=[C]CCl + hydrogen atom, [H] | 109.0 |
| C-H | [SiH3]C[C]=CCCl + hydrogen atom, [H] | 107.5 |
| C-C | [CH2][SiH3] + [CH]=CCCl | 100.0 |
| C-C | [CH]=CC[SiH3] + [CH2]Cl | 99.8 |
| Si-H | [SiH2]CC=CCCl + hydrogen atom, [H] | 92.2 |
| C-H | [SiH3][CH]C=CCCl + hydrogen atom, [H] | 86.1 |
| C-H | [SiH3]CC=C[CH]Cl + hydrogen atom, [H] | 83.5 |
| C-Si | [SiH3] + [CH2]C=CCCl | 72.0 |
| C-Cl | [CH2]C=CC[SiH3] + chlorine atom, [Cl] | 69.0 |

### C#CC(C=O)C=CO

| bond | radicals formed | bond dissociation enthalpy (kcal/mol) |
| --- | --- | --- |
| C-H | [C]#CC(C=O)C=CO + hydrogen atom, [H] | 133.9 |
| C-H | C#CC([C]=CO)C=O + hydrogen atom, [H] | 112.2 |
| C-O | [CH]=CC(C#C)C=O + hydroxyl radical, [OH] | 111.3 |
| C-H | C#CC(C=O)C=[C]O + hydrogen atom, [H] | 110.3 |
| C-C | [C]#C + O=C[CH]C=CO | 92.0 |
| C-H | C#CC([C]=O)C=CO + hydrogen atom, [H] | 90.6 |
| O-H | C#CC(C=O)C=C[O] + hydrogen atom, [H] | 84.8 |
| C-C | C#C[CH]C=O + [CH]=CO | 84.5 |
| C-H | C#C[C](C=O)C=CO + hydrogen atom, [H] | 63.7 |
| C-C | C#C[CH]C=CO + formyl radical, [CH]=O | 60.2 |

### C#CC=CCC=O

| bond | radicals formed | bond dissociation enthalpy (kcal/mol) |
| --- | --- | --- |
| C-C | [C]#C + [CH]=CCC=O | 139.0 |
| C-H | [C]#CC=CCC=O + hydrogen atom, [H] | 130.4 |
| C-H | C#CC=[C]CC=O + hydrogen atom, [H] | 111.1 |
| C-H | C#C[C]=CCC=O + hydrogen atom, [H] | 102.7 |
| C-C | [CH]=CC#C + [CH2]C=O | 96.4 |
| C-H | C#CC=CC[C]=O + hydrogen atom, [H] | 89.3 |
| C-H | C#CC=C[CH]C=O + hydrogen atom, [H] | 77.8 |
| C-C | C#CC=C[CH2] + formyl radical, [CH]=O | 64.8 |

### C#CCC(C=C)C=O

| bond | radicals formed | bond dissociation enthalpy (kcal/mol) |
| --- | --- | --- |
| C-H | [C]#CCC(C=C)C=O + hydrogen atom, [H] | 133.4 |
| C-C | [C]#C + [CH2]C(C=C)C=O | 125.2 |
| C-H | [CH]=CC(C=O)CC#C + hydrogen atom, [H] | 111.4 |
| C-H | C#CCC([C]=C)C=O + hydrogen atom, [H] | 108.9 |
| C-C | C#CC[CH]C=O + vinyl radical, [CH]=C | 91.2 |
| C-H | C#CCC([C]=O)C=C + hydrogen atom, [H] | 90.3 |
| C-H | C#C[CH]C(C=C)C=O + hydrogen atom, [H] | 89.8 |
| C-H | C#CC[C](C=C)C=O + hydrogen atom, [H] | 79.7 |
| C-C | C#CC[CH]C=C + formyl radical, [CH]=O | 68.8 |
| C-C | C#C[CH2] + C=C[CH]C=O | 58.0 |

### C=CC(Br)C=O

| bond | radicals formed | bond dissociation enthalpy (kcal/mol) |
| --- | --- | --- |
| C-H | [CH]=CC(Br)C=O + hydrogen atom, [H] | 111.7 |
| C-H | C=[C]C(Br)C=O + hydrogen atom, [H] | 107.0 |
| C-C | vinyl radical, [CH]=C + O=C[CH]Br | 91.4 |
| C-H | C=CC(Br)[C]=O + hydrogen atom, [H] | 91.4 |
| C-H | C=C[C](Br)C=O + hydrogen atom, [H] | 77.9 |
| C-C | C=C[CH]Br + formyl radical, [CH]=O | 66.7 |
| C-Br | C=C[CH]C=O + bromine atom, [Br] | 49.0 |

### C=CC(C#CC)C=O

| bond | radicals formed | bond dissociation enthalpy (kcal/mol) |
| --- | --- | --- |
| C-C | [C]#CC(C=C)C=O + methyl radical, [CH3] | 126.4 |
| C-H | [CH]=CC(C#CC)C=O + hydrogen atom, [H] | 112.1 |
| C-H | C=[C]C(C#CC)C=O + hydrogen atom, [H] | 110.1 |
| C-C | C=C[CH]C=O + [C]#CC | 102.7 |
| C-H | [CH2]C#CC(C=C)C=O + hydrogen atom, [H] | 91.4 |
| C-H | C=CC([C]=O)C#CC + hydrogen atom, [H] | 90.7 |
| C-C | vinyl radical, [CH]=C + CC#C[CH]C=O | 81.2 |
| C-H | C=C[C](C#CC)C=O + hydrogen atom, [H] | 71.1 |
| C-C | C=C[CH]C#CC + formyl radical, [CH]=O | 60.1 |

### C=CC(C#N)C=O

| bond | radicals formed | bond dissociation enthalpy (kcal/mol) |
| --- | --- | --- |
| C-H | [CH]=CC(C#N)C=O + hydrogen atom, [H] | 112.4 |
| C-H | C=[C]C(C#N)C=O + hydrogen atom, [H] | 111.0 |
| C-C | C=C[CH]C=O + [C]#N | 96.4 |
| C-H | C=CC([C]=O)C#N + hydrogen atom, [H] | 91.0 |
| C-C | vinyl radical, [CH]=C + N#C[CH]C=O | 87.5 |
| C-H | C=C[C](C#N)C=O + hydrogen atom, [H] | 74.6 |
| C-C | C=C[CH]C#N + formyl radical, [CH]=O | 60.7 |

### C=CC(C=C)C=O

| bond | radicals formed | bond dissociation enthalpy (kcal/mol) |
| --- | --- | --- |
| C-H | [CH]=CC(C=C)C=O + hydrogen atom, [H] | 111.0 |
| C-H | C=[C]C(C=C)C=O + hydrogen atom, [H] | 108.0 |
| C-H | C=CC([C]=O)C=C + hydrogen atom, [H] | 88.7 |
| C-C | vinyl radical, [CH]=C + C=C[CH]C=O | 78.5 |
| C-H | C=C[C](C=C)C=O + hydrogen atom, [H] | 72.6 |
| C-C | C=C[CH]C=C + formyl radical, [CH]=O | 56.7 |